Bond dissociation enthalpies (calculated, gas phase, 298.15 K, ±0.5 kcal/mol)

**CN(C)c1cccc2ccc(Br)cc12**

bond	radicals formed	bond dissociation enthalpy (kcal/mol)
C-N	[CH3] + C[N]c1cccc2ccc(Br)cc12	66.1
C-N	C[N]C + Brc1ccc2ccc[c]c2c1	94.3
C-Br	CN(C)c1cccc2cc[c]cc12 + [Br]	82.4
C-H	[CH2]N(C)c1cccc2ccc(Br)cc12 + [H]	92.0
C-H	CN(C)c1[c]ccc2ccc(Br)cc12 + [H]	112.4
C-H	CN(C)c1c[c]cc2ccc(Br)cc12 + [H]	112.4
C-H	CN(C)c1cc[c]c2ccc(Br)cc12 + [H]	113.7
C-H	CN(C)c1cccc2[c]cc(Br)cc12 + [H]	113.1
C-H	CN(C)c1cccc2c[c]c(Br)cc12 + [H]	114.1
C-H	CN(C)c1cccc2ccc(Br)[c]c12 + [H]	113.4

**Oc1ccc(S)nn1**

bond	radicals formed	bond dissociation enthalpy (kcal/mol)
C-O	[OH] + Sc1cc[c]nn1	115.4
C-S	Oc1cc[c]nn1 + [SH]	86.1
O-H	[O]c1ccc(S)nn1 + [H]	95.3
C-H	Oc1[c]cc(S)nn1 + [H]	113.3
C-H	Oc1c[c]c(S)nn1 + [H]	112.2
S-H	Oc1ccc([S])nn1 + [H]	85.1

**CSc1nc2ccc(C#N)cc2[nH]1**

bond	radicals formed	bond dissociation enthalpy (kcal/mol)
C-S	[CH3] + N#Cc1ccc2nc([S])[nH]c2c1	69.7
C-S	C[S] + N#Cc1ccc2n[c][nH]c2c1	93.1
C-C	CSc1nc2cc[c]cc2[nH]1 + [C]#N	135.0
C-H	[CH2]Sc1nc2ccc(C#N)cc2[nH]1 + [H]	96.3
C-H	CSc1nc2[c]cc(C#N)cc2[nH]1 + [H]	115.2
C-H	CSc1nc2c[c]c(C#N)cc2[nH]1 + [H]	114.8
C-H	CSc1nc2ccc(C#N)[c]c2[nH]1 + [H]	115.3
N-H	CSC1=Nc2ccc(C#N)cc2[N]1 + [H]	95.1

**Nc1csc(NO)c1**

bond	radicals formed	bond dissociation enthalpy (kcal/mol)
C-N	[NH2] + ONc1c[c]cs1	104.0
C-N	Nc1c[c]sc1 + [NH]O	85.4
N-O	[NH]c1cc(N)cs1 + [OH]	38.8
N-H	[NH]c1csc(NO)c1 + [H]	86.4
C-H	Nc1[c]sc(NO)c1 + [H]	112.1
N-H	Nc1csc([N]O)c1 + [H]	67.1
O-H	Nc1csc(N[O])c1 + [H]	70.9
C-H	Nc1[c]c(NO)sc1 + [H]	116.1

**CCC1CC(O)CCC1=O**

bond	radicals formed	bond dissociation enthalpy (kcal/mol)
C-C	[CH3] + [CH2]C1CC(O)CCC1=O	89.7
C-C	[CH2]C + O=C1[CH]CC(O)CC1	80.9
C-O	CCC1C[CH]CCC1=O + [OH]	95.8
C-H	[CH2]CC1CC(O)CCC1=O + [H]	101.2
C-H	C[CH]C1CC(O)CCC1=O + [H]	99.6
C-H	CC[C]1CC(O)CCC1=O + [H]	88.2
C-H	CCC1[CH]C(O)CCC1=O + [H]	99.5
C-H	CCC1C[C](O)CCC1=O + [H]	94.8
O-H	CCC1CC([O])CCC1=O + [H]	106.4
C-H	CCC1CC(O)[CH]CC1=O + [H]	99.6
C-H	CCC1CC(O)C[CH]C1=O + [H]	92.3